Enthalpies of isomers (computed, isolated molecules, 298.15 K):

C9H13NO (±0.2 kcal/mol):

isomer: ΔH relative to the lowest isomer listed (kcal/mol)
- C=CC/C(=C\C(N)=O)C1CC1: 0.0
- C=CC/C(=C/C(N)=O)C1CC1: 1.1

C14H23F2N3 (±0.3 kcal/mol):

- C[C@@H]1CC[C@@H]([C@H](c2cc[nH]n2)C(F)F)[C@H](N(C)C)C1: 0.0
- C[C@@H]1CC[C@@H]([C@@H](c2cc[nH]n2)C(F)F)[C@H](N(C)C)C1: 0.5
- C[C@@H]1CC[C@@H]([C@H](c2cc[nH]n2)C(F)F)[C@@H](N(C)C)C1: 5.5
- C[C@@H]1CC[C@@H]([C@@H](c2cc[nH]n2)C(F)F)[C@@H](N(C)C)C1: 7.0

C5H5F5O2 (±0.5 kcal/mol):

- O/C(=C\OC(F)(F)F)CC(F)F: 0.0
- FC(F)CO/C=C/OC(F)(F)F: 17.8